Electron affinities of radicals (calculated, isolated molecules, 298.15 K, machine-learned potential, ±1.9 kJ/mol)

{"radical": "C1CC2[N]CC2CN1", "anion": "C1CC2[N-]CC2CN1", "electron_affinity_kj_per_mol": 82}
{"radical": "C1CC2NCC2C[N]1", "anion": "C1CC2NCC2C[N-]1", "electron_affinity_kj_per_mol": 86}
{"radical": "C1[N]C2NCCC2N1", "anion": "C1[N-]C2NCCC2N1", "electron_affinity_kj_per_mol": 100}
{"radical": "C1CC2[N]CNC2N1", "anion": "C1CC2[N-]CNC2N1", "electron_affinity_kj_per_mol": 103}
{"radical": "C1CC2NCNC2[N]1", "anion": "C1CC2NCNC2[N-]1", "electron_affinity_kj_per_mol": 110}
{"radical": "C1CC2[N]C2CS1", "anion": "C1CC2[N-]C2CS1", "electron_affinity_kj_per_mol": 120}